**Conformers, calculated (gas phase, atoms numbered as in the SMILES, hydrogens last, ±0.4 kJ/mol)**

**C[S@](=O)C[C@H](CC=O)[C@@H]1CO1**

conformer: shape, energy above the lowest (kJ/mol)
1: C1-S2-C4-C5 174°; S2-C4-C5-C6 45°; C4-C5-C6-C7 61°; C5-C6-C7-O8 3°; C4-C5-C9-C10 -94°, 0.0
2: C1-S2-C4-C5 176°; S2-C4-C5-C6 -77°; C4-C5-C6-C7 -62°; C5-C6-C7-O8 1°; C4-C5-C9-C10 25°, 2.1
3: C1-S2-C4-C5 178°; S2-C4-C5-C6 -80°; C4-C5-C6-C7 165°; C5-C6-C7-O8 -2°; C4-C5-C9-C10 31°, 3.1
4: C1-S2-C4-C5 175°; S2-C4-C5-C6 -169°; C4-C5-C6-C7 160°; C5-C6-C7-O8 -1°; C4-C5-C9-C10 134°, 7.6
5: C1-S2-C4-C5 -177°; S2-C4-C5-C6 63°; C4-C5-C6-C7 67°; C5-C6-C7-O8 -91°; C4-C5-C9-C10 -91°, 9.2

**C[S@](=O)C[C@@H](CC=O)[C@H]1CO1**

1: C1-S2-C4-C5 170°; S2-C4-C5-C6 59°; C4-C5-C6-C7 58°; C5-C6-C7-O8 1°; C4-C5-C9-C10 97°, 0.0
2: C1-S2-C4-C5 -83°; S2-C4-C5-C6 160°; C4-C5-C6-C7 -72°; C5-C6-C7-O8 -4°; C4-C5-C9-C10 99°, 4.6
3: C1-S2-C4-C5 174°; S2-C4-C5-C6 68°; C4-C5-C6-C7 -160°; C5-C6-C7-O8 0°; C4-C5-C9-C10 -138°, 5.3
4: C1-S2-C4-C5 73°; S2-C4-C5-C6 81°; C4-C5-C6-C7 62°; C5-C6-C7-O8 -1°; C4-C5-C9-C10 95°, 5.5
5: C1-S2-C4-C5 165°; S2-C4-C5-C6 58°; C4-C5-C6-C7 58°; C5-C6-C7-O8 0°; C4-C5-C9-C10 -29°, 5.9

**C[S@](=O)C[C@@H](CC=O)[C@@H]1CO1**

1: C1-S2-C4-C5 62°; S2-C4-C5-C6 59°; C4-C5-C6-C7 -92°; C5-C6-C7-O8 -32°; C4-C5-C9-C10 139°, 0.0
2: C1-S2-C4-C5 172°; S2-C4-C5-C6 -76°; C4-C5-C6-C7 -72°; C5-C6-C7-O8 0°; C4-C5-C9-C10 -99°, 0.3
3: C1-S2-C4-C5 -179°; S2-C4-C5-C6 -58°; C4-C5-C6-C7 -60°; C5-C6-C7-O8 -13°; C4-C5-C9-C10 135°, 0.4
4: C1-S2-C4-C5 -178°; S2-C4-C5-C6 -62°; C4-C5-C6-C7 -160°; C5-C6-C7-O8 6°; C4-C5-C9-C10 131°, 1.7
5: C1-S2-C4-C5 166°; S2-C4-C5-C6 54°; C4-C5-C6-C7 57°; C5-C6-C7-O8 5°; C4-C5-C9-C10 141°, 2.4

**C[S@](=O)C[C@H](CC=O)CC(=O)O**

1: C1-S2-C4-C5 49°; S2-C4-C5-C6 -179°; C4-C5-C6-C7 162°; C5-C6-C7-O8 -9°; C4-C5-C9-C10 59°; hydrogen bond O12-H···O3 1.73 Å, 0.0
2: C1-S2-C4-C5 172°; S2-C4-C5-C6 45°; C4-C5-C6-C7 59°; C5-C6-C7-O8 6°; C4-C5-C9-C10 -68°, 4.1
3: C1-S2-C4-C5 -179°; S2-C4-C5-C6 -73°; C4-C5-C6-C7 167°; C5-C6-C7-O8 -1°; C4-C5-C9-C10 -68°, 4.6
4: C1-S2-C4-C5 179°; S2-C4-C5-C6 62°; C4-C5-C6-C7 63°; C5-C6-C7-O8 0°; C4-C5-C9-C10 109°; hydrogen bond O12-H···O3 1.70 Å, 6.9
5: C1-S2-C4-C5 170°; S2-C4-C5-C6 -176°; C4-C5-C6-C7 169°; C5-C6-C7-O8 111°; C4-C5-C9-C10 60°, 10.9